Vibrations, computed (gas phase, harmonic)

C[Si](C)(C)CCc1ccco1, C9H16OSi

Harmonic vibrations (cm^-1): 43, 66, 76, 125, 140, 156, 171, 180, 196, 207, 224, 244, 260, 335, 446, 581, 610, 624, 645, 676, 681, 700, 702, 732, 747, 764, 809, 828, 860, 871, 876, 880, 899, 928, 943, 1015, 1028, 1093, 1137, 1183, 1194, 1245, 1267, 1284, 1288, 1294, 1318, 1364, 1422, 1451, 1457, 1461, 1462, 1471, 1473, 1478, 1490, 1552, 1642, 3020, 3024, 3024, 3025, 3032, 3066, 3089, 3104, 3106, 3108, 3109, 3109, 3114, 3254, 3266, 3291
Zero-point energy: 143.0 kcal/mol
Entropy at 298.15 K (vibrations below 60 cm^-1 counted as 60): 482.7 J/(mol K)
Rotational constants (GHz): 1.709, 0.598, 0.581

O=CC[P@H]c1ccccc1, C8H9OP

Harmonic vibrations (cm^-1): 28, 62, 76, 116, 231, 248, 305, 396, 404, 479, 489, 626, 654, 706, 708, 748, 770, 860, 865, 910, 933, 974, 990, 1009, 1017, 1047, 1074, 1100, 1131, 1175, 1190, 1204, 1206, 1308, 1353, 1418, 1445, 1471, 1519, 1620, 1637, 1769, 2391, 2907, 3056, 3132, 3169, 3177, 3189, 3199, 3209
Zero-point energy: 92.5 kcal/mol
Entropy at 298.15 K (vibrations below 60 cm^-1 counted as 60): 413.2 J/(mol K)
Rotational constants (GHz): 1.865, 0.844, 0.706

N[C@H](CCCO)Oc1ccccc1, C10H15NO2

Harmonic vibrations (cm^-1): 34, 46, 68, 115, 163, 206, 231, 268, 287, 362, 368, 397, 420, 463, 482, 514, 546, 618, 624, 704, 729, 764, 801, 830, 835, 871, 901, 922, 934, 961, 979, 997, 1014, 1033, 1049, 1069, 1071, 1106, 1126, 1171, 1172, 1185, 1201, 1262, 1269, 1273, 1322, 1337, 1353, 1361, 1394, 1400, 1412, 1454, 1476, 1489, 1492, 1494, 1512, 1532, 1635, 1651, 1668, 2984, 3024, 3027, 3055, 3072, 3089, 3095, 3184, 3191, 3204, 3211, 3216, 3503, 3589, 3631
Zero-point energy: 152.3 kcal/mol
Entropy at 298.15 K (vibrations below 60 cm^-1 counted as 60): 459.1 J/(mol K)
Rotational constants (GHz): 1.931, 0.376, 0.339

CN(/C=N\OC(=O)O)c1ccc(C(=O)O)cc1CCO, C12H14N2O6

Harmonic vibrations (cm^-1): 19, 40, 45, 54, 61, 69, 92, 103, 118, 141, 159, 169, 178, 196, 232, 252, 262, 323, 345, 362, 391, 423, 445, 498, 535, 544, 557, 563, 577, 609, 620, 646, 692, 722, 740, 757, 781, 789, 821, 865, 881, 898, 940, 946, 973, 987, 994, 996, 1010, 1061, 1105, 1113, 1126, 1146, 1168, 1189, 1197, 1213, 1232, 1255, 1297, 1304, 1328, 1341, 1352, 1379, 1398, 1426, 1439, 1446, 1457, 1473, 1494, 1503, 1522, 1528, 1545, 1626, 1656, 1722, 1800, 1888, 3018, 3052, 3061, 3062, 3120, 3146, 3182, 3195, 3198, 3200, 3217, 3558, 3778, 3860
Zero-point energy: 165.5 kcal/mol
Entropy at 298.15 K (vibrations below 60 cm^-1 counted as 60): 610.5 J/(mol K)
Rotational constants (GHz): 0.766, 0.147, 0.130